## Electron affinities of radicals, computed (gas phase, 298.15 K, ±0.6 kcal/mol)

{"radical": "CS(=O)(=O)C1CCSCC1S[CH]C#N", "anion": "CS(=O)(=O)C1CCSCC1S[CH-]C#N", "electron_affinity_kcal_per_mol": 60.3}
{"radical": "CS(=O)(=O)[C]1CCSCC1SCC#N", "anion": "CS(=O)(=O)[C-]1CCSCC1SCC#N", "electron_affinity_kcal_per_mol": 61.3}
{"radical": "[CH2]S(=O)(=O)C1CCSCC1SCC#N", "anion": "[CH2-]S(=O)(=O)C1CCSCC1SCC#N", "electron_affinity_kcal_per_mol": 62.3}